**Reaction enthalpies from bond strengths, calculated (gas phase, 298.15 K, bond dissociation enthalpies in kJ/mol, machine-learned potential, ±2 kJ/mol)**

C=CCC1=NOCC1 + hydrogen chloride, Cl -> vinyl chloride, C=CCl + CC1=NOCC1: ΔH 28 kJ/mol
  broken: C-C in C=CCC1=NOCC1 362, Cl-H in hydrogen chloride, Cl 431
  formed: C-Cl in vinyl chloride, C=CCl 396, C-H in CC1=NOCC1 369